Calculated reaction enthalpies from bond strengths (gas phase, 298.15 K, bond dissociation enthalpies in kJ/mol, ±2 kJ/mol)

FN1CCOC(c2ccccc2)C1 + Br → FN1CCOC(Br)C1 + c1ccccc1
Broken: C-C in FN1CCOC(c2ccccc2)C1 424, Br-H in Br 365
Formed: C-Br in FN1CCOC(Br)C1 280, C-H in c1ccccc1 471
ΔH = 789 - 751 = 38 kJ/mol

FN1CCOCC1 + C → CF + C1COCCN1
Broken: F-N in FN1CCOCC1 299, C-H in C 438
Formed: F-C in CF 461, N-H in C1COCCN1 393
ΔH = 737 - 854 = -117 kJ/mol

N#CC1CN(CO)CCO1 + N → NO + CN1CCOC(C#N)C1
Broken: O-C in N#CC1CN(CO)CCO1 382, N-H in N 449
Formed: O-N in NO 266, C-H in CN1CCOC(C#N)C1 392
ΔH = 831 - 658 = 173 kJ/mol